Distorted molecules: calculated positions (Å) and forces (eV/Å, ±0.009); atoms in the order of the SMILES, hydrogens last

# C#CC/C=C/C=C\C=C/OC(F)(F)F

Energy above the relaxed shape: 9.307 eV

| atom | x (Å) | y (Å) | z (Å) | Fx (eV/Å) | Fy (eV/Å) | Fz (eV/Å) |
| --- | --- | --- | --- | --- | --- | --- |
| C1 | 1.196 | 1.669 | 3.747 | 0.430 | 1.724 | -0.864 |
| C2 | 1.061 | 2.555 | 2.870 | 1.105 | -2.379 | 1.992 |
| C3 | 0.981 | 3.540 | 1.747 | -19.323 | -11.670 | 6.636 |
| C4 | 0.511 | 3.035 | 0.537 | -2.488 | -7.363 | -4.335 |
| C5 | 0.201 | 1.508 | 0.245 | 0.619 | 10.324 | -3.051 |
| C6 | -0.207 | 1.150 | -1.106 | 2.381 | -10.484 | 11.809 |
| C7 | -0.405 | -0.194 | -1.277 | 1.329 | 1.484 | 2.592 |
| C8 | -0.149 | -1.339 | -0.420 | 0.136 | 5.238 | 1.718 |
| C9 | -0.395 | -2.554 | -0.652 | -1.906 | -2.773 | -5.515 |
| O10 | -0.901 | -2.810 | -2.084 | 1.553 | -1.439 | 2.248 |
| C11 | -0.860 | -4.185 | -2.293 | -20.059 | 10.429 | -4.562 |
| F12 | -1.403 | -4.392 | -3.673 | 0.946 | 1.033 | 1.751 |
| F13 | -1.880 | -4.747 | -1.606 | 0.576 | -0.375 | 1.051 |
| F14 | 0.074 | -4.732 | -2.276 | 17.746 | -9.785 | 1.625 |
| H15 | 1.501 | 1.025 | 4.640 | -0.882 | 1.284 | -1.977 |
| H16 | 1.598 | 4.055 | 1.686 | 18.133 | 14.001 | -1.527 |
| H17 | 0.127 | 4.334 | 2.202 | 1.585 | -1.674 | -1.148 |
| H18 | 0.307 | 3.715 | -0.286 | 0.212 | -0.101 | 0.081 |
| H19 | 0.284 | 0.918 | 1.026 | 0.471 | -2.992 | 3.331 |
| H20 | -0.368 | 1.791 | -1.693 | -2.099 | 8.689 | -8.702 |
| H21 | -0.478 | -0.444 | -2.202 | -1.299 | -1.762 | -5.910 |
| H22 | 0.081 | -1.059 | 0.568 | 0.581 | -0.182 | 1.263 |
| H23 | -0.357 | -3.449 | -0.142 | 0.256 | -1.226 | 1.494 |

Bond to hydrogen, length, relaxed length, force on H away from its neighbour:
C1–H15 1.142 1.062 -2.505
C3–H16 0.806 1.093 22.943
C3–H17 1.252 1.092 -2.561
C4–H18 1.087 1.084 -0.164
C5–H19 0.982 1.083 4.485
C6–H20 0.884 1.085 12.462
C7–H21 0.961 1.081 6.246
C8–H22 1.052 1.079 1.264
C9–H23 1.031 1.079 1.813

# Fc1cc(-c2ccncc2)on1

Energy above the relaxed shape: 0.296 eV

| atom | x (Å) | y (Å) | z (Å) | Fx (eV/Å) | Fy (eV/Å) | Fz (eV/Å) |
| --- | --- | --- | --- | --- | --- | --- |
| F1 | 4.466 | 0.367 | -0.555 | 0.040 | 0.003 | 0.008 |
| C2 | 3.175 | 0.193 | -0.720 | -0.059 | -0.008 | -0.035 |
| C3 | 2.192 | 0.290 | 0.288 | 0.005 | -0.009 | -0.004 |
| C4 | 1.048 | 0.028 | -0.399 | -0.047 | -0.037 | -0.213 |
| C5 | -0.356 | -0.043 | -0.015 | 0.440 | 0.376 | 1.670 |
| C6 | -0.689 | 0.196 | 1.366 | -4.781 | -1.501 | -5.036 |
| C7 | -2.095 | 0.099 | 1.621 | 1.561 | 0.274 | 0.526 |
| N8 | -3.054 | -0.175 | 0.732 | 0.362 | 0.041 | 0.041 |
| C9 | -2.666 | -0.383 | -0.528 | 0.047 | -0.004 | -0.041 |
| C10 | -1.344 | -0.331 | -0.952 | -0.081 | 0.054 | 0.308 |
| O11 | 1.336 | -0.202 | -1.697 | 0.071 | 0.010 | 0.023 |
| N12 | 2.707 | -0.094 | -1.899 | 0.013 | 0.002 | 0.010 |
| H13 | 2.329 | 0.513 | 1.329 | 0.009 | 0.006 | 0.012 |
| H14 | -0.023 | 0.406 | 2.073 | 2.549 | 0.800 | 2.707 |
| H15 | -2.423 | 0.264 | 2.639 | -0.154 | -0.014 | 0.003 |
| H16 | -3.452 | -0.602 | -1.237 | -0.014 | -0.003 | -0.003 |
| H17 | -1.091 | -0.509 | -1.986 | 0.040 | 0.010 | 0.024 |

Bond to hydrogen, length, relaxed length, force on H away from its neighbour:
C3–H13 1.073 1.073 0.014
C6–H14 0.994 1.081 3.803
C7–H15 1.082 1.082 0.047
C9–H16 1.081 1.081 0.013
C10–H17 1.079 1.079 -0.015

# O=C(COC(F)(F)F)/N=C\c1cccs1

Energy above the relaxed shape: 1.375 eV

| atom | x (Å) | y (Å) | z (Å) | Fx (eV/Å) | Fy (eV/Å) | Fz (eV/Å) |
| --- | --- | --- | --- | --- | --- | --- |
| O1 | -1.660 | 1.150 | 1.333 | 0.152 | 0.790 | 3.566 |
| C2 | -1.694 | 0.668 | 0.277 | -0.215 | 1.194 | -4.399 |
| C3 | -2.045 | -0.724 | -0.081 | 3.666 | -1.858 | -1.467 |
| O4 | -2.369 | -1.499 | 1.008 | 1.848 | -2.013 | 2.048 |
| C5 | -1.305 | -2.236 | 1.515 | -0.856 | 0.350 | 4.438 |
| F6 | -0.166 | -1.538 | 1.904 | -1.861 | -0.462 | -1.409 |
| F7 | -0.909 | -3.251 | 0.800 | -0.133 | 0.210 | -0.705 |
| F8 | -1.763 | -2.764 | 2.754 | 0.501 | 0.949 | -2.630 |
| N9 | -1.623 | 1.499 | -0.919 | 2.595 | -0.399 | -0.975 |
| C10 | -0.447 | 1.728 | -1.521 | -2.677 | -1.846 | 3.631 |
| C11 | 0.854 | 1.315 | -1.064 | 1.196 | -0.759 | 1.383 |
| C12 | 1.298 | 0.838 | 0.198 | 1.491 | 0.184 | -2.115 |
| C13 | 2.714 | 0.526 | 0.220 | -2.195 | 1.881 | -3.047 |
| C14 | 3.306 | 0.853 | -1.010 | -3.480 | -0.390 | 2.088 |
| S15 | 2.193 | 1.404 | -2.158 | -0.251 | 0.128 | 0.039 |
| H16 | -1.145 | -1.247 | -0.669 | -1.428 | 1.404 | 1.126 |
| H17 | -2.803 | -0.829 | -0.779 | -1.729 | 0.435 | -1.166 |
| H18 | -0.488 | 2.257 | -2.397 | -0.180 | 1.343 | -2.059 |
| H19 | 0.680 | 0.777 | 1.041 | -0.700 | -0.130 | 0.934 |
| H20 | 3.224 | 0.255 | 1.072 | 1.047 | -0.714 | 1.570 |
| H21 | 4.276 | 0.766 | -1.248 | 3.207 | -0.291 | -0.852 |

Bond to hydrogen, length, relaxed length, force on H away from its neighbour:
C3–H16 1.196 1.092 -2.243
C3–H17 1.036 1.086 2.007
C10–H18 1.024 1.087 2.462
C12–H19 1.047 1.078 1.173
C13–H20 1.029 1.078 2.006
C14–H21 1.003 1.078 3.330

# Cc1ccc(CC(=O)C[C@H](O)C#N)cc1

Energy above the relaxed shape: 0.689 eV

| atom | x (Å) | y (Å) | z (Å) | Fx (eV/Å) | Fy (eV/Å) | Fz (eV/Å) |
| --- | --- | --- | --- | --- | --- | --- |
| C1 | 0.322 | 1.095 | 4.287 | -0.008 | 0.092 | -0.010 |
| C2 | -0.165 | 0.682 | 2.928 | -0.147 | -0.099 | -0.388 |
| C3 | -0.538 | 1.640 | 1.983 | -0.868 | 0.742 | -2.282 |
| C4 | -1.044 | 1.358 | 0.647 | 2.960 | -7.821 | 7.569 |
| C5 | -1.124 | -0.083 | 0.389 | -0.283 | 2.340 | -0.684 |
| C6 | -1.587 | -0.467 | -0.993 | -0.027 | -0.270 | -0.042 |
| C7 | -0.553 | -0.119 | -2.039 | 0.001 | -0.025 | 0.004 |
| O8 | -0.829 | 0.555 | -3.011 | -0.007 | 0.012 | -0.004 |
| C9 | 0.857 | -0.626 | -1.809 | 0.004 | 0.004 | 0.016 |
| C10 | 1.700 | -0.631 | -3.082 | 0.006 | 0.032 | -0.019 |
| O11 | 1.851 | 0.646 | -3.641 | 0.008 | -0.027 | 0.010 |
| C12 | 1.134 | -1.599 | -4.052 | -0.008 | 0.010 | 0.014 |
| N13 | 0.676 | -2.377 | -4.775 | -0.002 | -0.010 | -0.012 |
| C14 | -0.753 | -1.040 | 1.327 | 0.001 | 0.490 | 0.017 |
| C15 | -0.281 | -0.661 | 2.581 | 0.012 | -0.021 | 0.033 |
| H16 | 0.985 | 1.957 | 4.219 | -0.010 | -0.020 | 0.010 |
| H17 | 0.863 | 0.285 | 4.773 | -0.007 | -0.004 | -0.022 |
| H18 | -0.513 | 1.372 | 4.931 | 0.008 | -0.007 | -0.009 |
| H19 | -0.455 | 2.691 | 2.229 | 0.085 | 0.025 | 0.231 |
| H20 | -1.291 | 2.025 | 0.014 | -1.697 | 4.571 | -4.312 |
| H21 | -1.756 | -1.546 | -1.041 | -0.013 | -0.017 | -0.056 |
| H22 | -2.512 | 0.039 | -1.265 | 0.019 | -0.018 | 0.008 |
| H23 | 0.823 | -1.621 | -1.362 | -0.001 | -0.005 | -0.004 |
| H24 | 1.331 | 0.033 | -1.078 | -0.002 | -0.002 | -0.011 |
| H25 | 2.702 | -0.981 | -2.839 | 0.008 | -0.004 | 0.005 |
| H26 | 0.955 | 0.978 | -3.785 | -0.010 | -0.003 | -0.001 |
| H27 | -0.836 | -2.091 | 1.081 | -0.022 | 0.024 | -0.057 |
| H28 | 0.001 | -1.422 | 3.297 | -0.002 | 0.007 | -0.004 |

Bond to hydrogen, length, relaxed length, force on H away from its neighbour:
C1–H16 1.090 1.090 -0.023
C1–H17 1.089 1.089 -0.010
C1–H18 1.090 1.090 -0.013
C3–H19 1.083 1.083 0.083
C4–H20 0.952 1.083 6.509
C6–H21 1.093 1.093 0.021
C6–H22 1.089 1.089 -0.027
C9–H23 1.091 1.091 0.003
C9–H24 1.092 1.092 -0.009
C10–H25 1.089 1.089 0.010
O11–H26 0.966 0.966 0.008
C14–H27 1.083 1.083 -0.009
C15–H28 1.082 1.082 -0.008

# Cl[C@H]1CCC=C[C@@H]1[C@@H]1CO1

Energy above the relaxed shape: 1.208 eV

| atom | x (Å) | y (Å) | z (Å) | Fx (eV/Å) | Fy (eV/Å) | Fz (eV/Å) |
| --- | --- | --- | --- | --- | --- | --- |
| Cl1 | -1.822 | 1.019 | 1.680 | 0.124 | -0.590 | -0.580 |
| C2 | -1.044 | 0.223 | 0.223 | -0.293 | 0.325 | -0.473 |
| C3 | -1.335 | 1.089 | -1.031 | -3.799 | -2.759 | 0.732 |
| C4 | -0.885 | 0.352 | -2.252 | 1.637 | -1.722 | -0.666 |
| C5 | 0.579 | -0.150 | -2.119 | -0.026 | 0.693 | 3.695 |
| C6 | 1.153 | -0.176 | -0.802 | -0.430 | -1.262 | -4.638 |
| C7 | 0.437 | 0.129 | 0.466 | 0.064 | -0.445 | 0.883 |
| C8 | 0.747 | -0.930 | 1.564 | 0.467 | 2.620 | -5.129 |
| C9 | 1.052 | -0.555 | 2.826 | 0.773 | 1.659 | 5.449 |
| O10 | 2.125 | -0.882 | 1.973 | 0.275 | -0.165 | -0.432 |
| H11 | -1.427 | -0.823 | 0.085 | -0.165 | 1.076 | 0.266 |
| H12 | -0.940 | 2.042 | -0.962 | 0.994 | 1.786 | 0.285 |
| H13 | -2.497 | 1.187 | -1.071 | 1.927 | 0.078 | 0.027 |
| H14 | -0.944 | 0.955 | -3.122 | -0.037 | 0.957 | -0.809 |
| H15 | -1.491 | -0.533 | -2.555 | 0.028 | 0.458 | 0.707 |
| H16 | 1.111 | -0.430 | -3.044 | -0.102 | 0.066 | 0.880 |
| H17 | 2.150 | -0.635 | -0.760 | -0.304 | 0.505 | 0.335 |
| H18 | 0.776 | 1.087 | 0.839 | 0.229 | 0.324 | 0.219 |
| H19 | 0.429 | -1.842 | 1.268 | -1.080 | -3.018 | -0.382 |
| H20 | 0.949 | -1.299 | 3.636 | -0.183 | 0.757 | -0.222 |
| H21 | 1.003 | 0.535 | 3.110 | -0.098 | -1.341 | -0.148 |

Bond to hydrogen, length, relaxed length, force on H away from its neighbour:
C2–H11 1.122 1.090 -0.979
C3–H12 1.034 1.091 2.045
C3–H13 1.167 1.089 -1.913
C4–H14 1.060 1.091 1.210
C4–H15 1.115 1.094 -0.571
C5–H16 1.103 1.083 -0.804
C6–H17 1.098 1.083 -0.474
C7–H18 1.083 1.095 0.434
C8–H19 1.010 1.087 3.177
C9–H20 1.105 1.083 -0.656
C9–H21 1.127 1.082 -1.329

# O=C(O)C[C@H]1C(=O)NC(=O)[C@@H]1C(F)(F)F

Energy above the relaxed shape: 10.696 eV

| atom | x (Å) | y (Å) | z (Å) | Fx (eV/Å) | Fy (eV/Å) | Fz (eV/Å) |
| --- | --- | --- | --- | --- | --- | --- |
| O1 | -1.515 | -1.398 | -0.549 | -5.315 | -2.489 | 7.784 |
| C2 | -1.088 | -1.438 | -1.602 | 12.385 | 17.045 | 18.714 |
| O3 | -1.316 | -1.868 | -2.543 | 0.207 | -6.864 | -24.189 |
| C4 | 0.050 | -0.183 | -1.642 | -4.532 | 2.562 | -1.244 |
| C5 | 0.185 | 0.748 | -0.399 | -1.774 | -4.170 | 1.830 |
| C6 | -1.177 | 1.373 | 0.077 | 5.319 | -3.591 | 2.346 |
| O7 | -1.990 | 1.885 | -0.529 | -4.706 | 3.447 | -4.980 |
| N8 | -1.326 | 1.210 | 1.389 | 2.613 | -2.356 | 6.119 |
| C9 | -0.347 | 0.370 | 2.261 | 0.754 | 6.581 | -21.739 |
| O10 | -0.338 | -0.146 | 3.183 | -0.712 | -6.617 | 15.491 |
| C11 | 0.651 | -0.127 | 0.820 | 0.191 | -0.652 | 1.828 |
| C12 | 2.124 | -0.177 | 1.251 | -6.936 | 17.017 | -16.420 |
| F13 | 2.916 | -0.173 | -0.005 | -0.736 | -0.888 | 2.411 |
| F14 | 2.450 | -0.875 | 2.013 | 6.517 | -12.008 | 13.124 |
| F15 | 2.317 | 1.277 | 1.605 | 0.633 | -2.263 | 0.417 |
| H16 | -1.964 | -2.417 | -2.555 | -6.991 | -5.984 | -0.511 |
| H17 | -0.442 | 0.577 | -2.378 | 0.829 | -1.502 | 0.544 |
| H18 | 0.935 | -0.459 | -2.037 | 3.108 | -0.798 | -1.169 |
| H19 | 0.809 | 1.544 | -0.594 | 1.639 | 1.578 | -0.468 |
| H20 | -1.964 | 1.650 | 1.980 | -1.708 | 1.074 | 0.062 |
| H21 | 0.481 | -1.221 | 0.660 | -0.788 | 0.881 | 0.048 |

Bond to hydrogen, length, relaxed length, force on H away from its neighbour:
O3–H16 0.849 0.966 9.208
C4–H17 1.167 1.090 -1.671
C4–H18 1.008 1.090 3.406
C5–H19 1.030 1.091 2.301
N8–H20 0.975 1.007 1.641
C11–H21 1.119 1.088 -0.749